**Heats of reaction (computed, isolated molecules, 298.15 K, ±2 to 5 kJ/mol)**

| reaction | reaction enthalpy (kJ/mol) |
| --- | --- |
| CN(C)c1nc(C(C)(C)C)cs1 + chlorine (ClCl) → CN(CCl)c1nc(C(C)(C)C)cs1 + hydrogen chloride (Cl) | -134 |
| CN(C)c1nc(C(C)(C)C)cs1 + methane (C) → isobutane (CC(C)C) + Cc1csc(N(C)C)n1 | 21 |
| CN(C)c1nc(C(C)(C)C)cs1 + chlorine (ClCl) → CN(C)c1nc(C(C)(C)C)c(Cl)s1 + hydrogen chloride (Cl) | -93 |
| CN(C)c1nc(C(C)(C)C)cs1 + chlorine (ClCl) → CN(C)c1nc(C(C)(C)CCl)cs1 + hydrogen chloride (Cl) | -122 |
| CN(C)c1nc(C(C)(C)C)cs1 + nitric acid (O[N+](=O)[O-]) → CN(C)c1nc(C(C)(C)C)c([N+](=O)[O-])s1 + water (O) | -99 |
| C=CCC(=O)CP(C)C + chlorine (ClCl) → C=CC(Cl)C(=O)CP(C)C + hydrogen chloride (Cl) | -115 |
| C=CCC(=O)CP(C)C + hydrogen chloride (Cl) → CP(C)CC(=O)CCCCl | -65 |
| C=CCC(=O)CP(C)C + hydrogen ([H][H]) → CCCC(=O)CP(C)C | -130 |
| C=CCC(=O)CP(C)C + hydrogen chloride (Cl) → CC(Cl)CC(=O)CP(C)C | -76 |
| C=CCC(=O)CP(C)C + methylamine (CN) → C=CCC(CP(C)C)=NC + water (O) | 1 |
| C=CCC(=O)CP(C)C + water (O) → CP(C)CC(=O)CCCO | -48 |
| C=CCC(=O)CP(C)C + methanol (CO) → C=CCC(O)(CP(C)C)OC | -37 |
| C=CCC(=O)CP(C)C + hydrogen cyanide (C#N) → C=CCC(O)(C#N)CP(C)C | -47 |
| CN1CC(Oc2cncc3ccccc23)CCC1C#N + water (O) → CN1CC(Oc2cncc3ccccc23)CCC1C(N)=O | -85 |
| CN1CC(Oc2cncc3ccccc23)CCC1C#N + chlorine (ClCl) → CN1C(C#N)CCC(Oc2cncc3ccccc23)C1Cl + hydrogen chloride (Cl) | -115 |
| CN1CC(Oc2cncc3ccccc23)CCC1C#N + chlorine (ClCl) → CN1CC(Oc2cncc3ccccc23)C(Cl)CC1C#N + hydrogen chloride (Cl) | -121 |
| CN1CC(Oc2cncc3ccccc23)CCC1C#N + nitric acid (O[N+](=O)[O-]) → CN1CC(Oc2cncc3c([N+](=O)[O-])cccc23)CCC1C#N + water (O) | -105 |
| CN1CC(Oc2cncc3ccccc23)CCC1C#N + chlorine (ClCl) → CN1CC(Oc2c(Cl)ncc3ccccc23)CCC1C#N + hydrogen chloride (Cl) | -127 |
| CN1CC(Oc2cncc3ccccc23)CCC1C#N + nitric acid (O[N+](=O)[O-]) → CN1CC(Oc2c([N+](=O)[O-])ncc3ccccc23)CCC1C#N + water (O) | -111 |
| CN1CC(Oc2cncc3ccccc23)CCC1C#N + methane (C) → hydrogen cyanide (C#N) + CC1CCC(Oc2cncc3ccccc23)CN1C | 33 |
| CN1CC(Oc2cncc3ccccc23)CCC1C#N + chlorine (ClCl) → CN1CC(Oc2cncc3ccc(Cl)cc23)CCC1C#N + hydrogen chloride (Cl) | -123 |
| CS(=O)(=O)c1ncccc1CN + methane (C) → methylamine (CN) + Cc1cccnc1S(C)(=O)=O | 19 |
| CS(=O)(=O)c1ncccc1CN + chlorine (ClCl) → CS(=O)(=O)c1nccc(Cl)c1CN + hydrogen chloride (Cl) | -119 |
| CS(=O)(=O)c1ncccc1CN + chlorine (ClCl) → CS(=O)(=O)c1nc(Cl)ccc1CN + hydrogen chloride (Cl) | -125 |
| CS(=O)(=O)c1ncccc1CN + nitric acid (O[N+](=O)[O-]) → CS(=O)(=O)c1ncc([N+](=O)[O-])cc1CN + water (O) | -111 |
| CS(=O)(=O)c1ncccc1CN + chlorine (ClCl) → NCc1cccnc1S(=O)(=O)CCl + hydrogen chloride (Cl) | -93 |
| CS(=O)(=O)c1ncccc1CN + chlorine (ClCl) → CS(=O)(=O)c1ncccc1C(N)Cl + hydrogen chloride (Cl) | -127 |
| CS(=O)(=O)c1ncccc1CN + nitric acid (O[N+](=O)[O-]) → CS(=O)(=O)c1nc([N+](=O)[O-])ccc1CN + water (O) | -116 |